**Calculated deprotonation enthalpies of CC(=O)c1csc(C2CC2)n1 (isolated molecules, 298.15 K, from a machine-learned potential, ±0.02 eV)**

ion formed,atom,deprotonation enthalpy (eV)
[CH2-]C(=O)c1csc(C2CC2)n1,C,15.722